# Calculated acidities (isolated molecules, 298.15 K, ±2 kJ/mol)

## CCC(=O)OCC(C)C

ion formed	atom	deprotonation enthalpy (kJ/mol)
C[CH-]C(=O)OCC(C)C	C	1555.4

## C=CN1CCN(CO)CC1

ion formed	atom	deprotonation enthalpy (kJ/mol)
C=CN1CCN(C[O-])CC1	O	1504.1

## COC(=O)c1nc(CN)cs1

ion formed	atom	deprotonation enthalpy (kJ/mol)
COC(=O)c1nc(C[NH-])cs1	N	1603.8

## CC(=O)C(O)C(C)=O

ion formed	atom	deprotonation enthalpy (kJ/mol)
CC(=O)[C-](O)C(C)=O	C	1419.0
[CH2-]C(=O)C(O)C(C)=O	C	1461.2
CC(=O)C([O-])C(C)=O	O	1500.0

## O=C(O)c1cc(C(=O)N2CCCCC2)cc2ncccc12

ion formed	atom	deprotonation enthalpy (kJ/mol)
O=C([O-])c1cc(C(=O)N2CCCCC2)cc2ncccc12	O	1383.0